Distorted molecules, calculated positions (Å) and forces (eV/Å, ±0.009). Atoms in the order of the SMILES, hydrogens last

# C=CCCC(=O)NCOc1ccccc1

Energy above the relaxed shape: 4.92 eV

atom  x (Å)  y (Å)  z (Å)  Fx (eV/Å)  Fy (eV/Å)  Fz (eV/Å)
C1    0.43   -0.14  2.01   -0.54      0.64       3.19
C2    -0.94  -0.11  2.24   3.72       2.91       2.52
C3    -2.01  -0.77  1.58   3.00       -6.41      -0.67
C4    -2.79  0.01   0.77   -5.28      6.26       -4.17
C5    -2.15  0.53   -0.67  -0.57      -0.47      5.97
O6    -2.34  -0.09  -1.65  -0.71      -1.53      -3.05
N7    -1.33  1.57   -0.55  -1.73      -0.27      3.77
C8    -0.56  1.92   -1.58  3.41       8.14       2.90
O9    0.79   1.84   -1.29  3.52       0.08       0.86
C10   1.53   0.65   -1.09  -7.47      -0.40      -3.31
C11   2.67   0.69   -0.44  0.62       -7.63      -0.65
C12   3.23   -0.64  -0.31  2.03       -0.25      0.36
C13   2.67   -1.91  -0.70  1.08       2.31       0.31
C14   1.45   -1.86  -1.28  -1.09      5.72       -0.86
C15   0.84   -0.53  -1.60  -0.34      -2.12      1.88
H16   0.92   -0.88  1.40   -0.12      -0.07      -0.65
H17   1.20   0.38   2.78   -2.16      -0.93      -2.06
H18   -1.31  0.61   3.07   0.78       -1.03      -1.34
H19   -1.51  -1.61  0.81   -1.25      1.37       2.23
H20   -2.64  -1.23  2.35   0.26       -0.37      -0.32
H21   -3.76  -0.47  0.40   1.33       0.55       0.79
H22   -3.11  1.02   1.40   0.46       -2.09      -1.55
H23   -1.14  1.99   0.41   -0.37      -0.88      -1.81
H24   -0.76  1.53   -2.42  -2.00      -3.15      -5.85
H25   -0.63  3.13   -1.69  0.00       -2.72      -0.16
H26   3.12   1.50   -0.16  2.61       4.53       1.76
H27   4.29   -0.71  0.06   -1.12      0.22       -0.10
H28   3.24   -2.83  -0.67  0.01       0.22       0.46
H29   0.92   -2.66  -1.59  -1.52      -2.75      -0.90
H30   -0.34  -0.51  -1.91  3.44       0.11       0.43

# CC(=O)[C@@H]1C(=O)N[C@@H]1[C@@H]1CO1

Energy above the relaxed shape: 7.66 eV

atom  x (Å)  y (Å)  z (Å)  Fx (eV/Å)  Fy (eV/Å)  Fz (eV/Å)
C1    0.61   -1.07  -2.57  -5.27      -0.82      -4.35
C2    0.51   -0.21  -1.51  -0.08      -3.12      5.54
O3    0.96   0.85   -1.49  1.36       6.02       0.11
C4    0.15   -0.91  -0.11  0.84       -2.10      0.06
C5    -1.26  -1.34  -0.05  -6.44      -1.14      -2.30
O6    -2.15  -1.95  -0.73  3.76       0.85       1.08
N7    -1.65  -0.60  0.99   8.73       1.41       -1.30
C8    -0.22  -0.08  1.36   -2.79      1.53       -7.13
C9    -0.05  1.62   1.20   -14.90     -13.10     -7.34
C10   0.93   1.86   1.81   20.84      11.31      9.32
O11   -0.18  1.96   2.55   -3.91      1.51       2.01
H12   0.72   -0.52  -3.47  1.46       0.26       -0.83
H13   -0.44  -1.44  -2.81  0.99       -0.18      0.77
H14   1.15   -1.89  -2.34  2.11       -2.56      0.20
H15   0.72   -2.00  -0.02  -0.70      3.05       -0.02
H16   -2.42  -0.61  1.46   -5.70      -0.17      3.51
H17   0.32   -0.66  2.00   1.17       -0.65      2.87
H18   -0.52  1.85   0.32   -1.01      1.64       -1.35
H19   1.81   1.53   2.38   -0.42      -1.29      -1.32
H20   1.25   3.04   1.55   -0.03      -2.45      0.48

# OCNC(=S)NCF

Energy above the relaxed shape: 0.22 eV

atom  x (Å)  y (Å)  z (Å)  Fx (eV/Å)  Fy (eV/Å)  Fz (eV/Å)
O1    -1.78  -2.16  0.24   3.14       -2.33      -1.67
C2    -1.79  -0.92  -0.35  -0.79      0.92       0.11
N3    -0.67  -0.07  0.00   0.16       -0.06      -0.01
C4    0.56   -0.31  -0.51  -0.06      0.04       0.06
S5    0.91   -1.54  -1.57  -0.06      -0.07      0.03
N6    1.53   0.56   -0.10  0.01       -0.02      -0.01
C7    1.29   1.75   0.62   -0.04      0.02       0.02
F8    0.96   1.48   1.96   0.00       0.00       -0.02
H9    -0.97  -2.64  -0.26  -2.44      1.20       1.69
H10   -1.84  -0.96  -1.44  0.05       -0.10      0.01
H11   -2.69  -0.46  0.05   -0.02      0.40       -0.20
H12   -0.71  0.38   0.90   -0.01      0.00       0.00
H13   2.47   0.29   -0.32  0.02       0.00       0.00
H14   0.44   2.29   0.21   0.00       -0.01      0.00
H15   2.18   2.36   0.62   0.02       0.01       0.00

# C/C([SiH3])=C\C#N

Energy above the relaxed shape: 0.60 eV

atom  x (Å)  y (Å)  z (Å)  Fx (eV/Å)  Fy (eV/Å)  Fz (eV/Å)
C1    0.10   0.77   -1.16  -4.68      -0.59      -2.13
C2    -0.01  -0.03  0.04   0.17       -0.64      1.48
Si3   0.92   -1.62  0.12   2.45       -0.84      0.95
C4    -0.73  0.31   1.14   0.07       1.77       -2.52
C5    -1.49  1.55   1.09   -0.32      0.16       0.75
N6    -2.11  2.54   1.11   0.58       -0.88      -0.15
H7    -0.36  0.12   -2.02  1.06       0.95       1.16
H8    -0.60  1.63   -1.17  0.82       -0.26      0.21
H9    1.05   1.03   -1.46  2.32       0.60       -0.50
H10   2.51   -1.40  -0.01  -1.77      -0.03      -0.06
H11   0.81   -2.17  1.54   -0.22      0.17       -0.91
H12   0.59   -2.62  -0.94  -0.18      0.37       0.30
H13   -0.74  -0.29  1.99   -0.29      -0.79      1.41